Conformers (computed, isolated molecules, atoms numbered as in the SMILES, hydrogens last, ±0.1 kcal/mol):

O=C[C@H](O)[C@@H](O)Oc1ccccc1:

conformer: shape | relative energy (kcal/mol)
- 1: O1-C2-C3-O4 169°; C2-C3-O4-H16 -79°; C2-C3-C5-O6 -59°; C3-C5-O6-H18 45°; C3-C5-O7-C8 163°; hydrogen bond O6-H···O1 1.95 Å | 0.00
- 2: O1-C2-C3-O4 -4°; C2-C3-O4-H16 6°; C2-C3-C5-O6 75°; C3-C5-O6-H18 44°; C3-C5-O7-C8 166°; hydrogen bond O4-H···O1 2.03 Å; hydrogen bond O6-H···O4 2.15 Å | 0.07
- 3: O1-C2-C3-O4 1°; C2-C3-O4-H16 -3°; C2-C3-C5-O6 170°; C3-C5-O6-H18 -38°; C3-C5-O7-C8 163°; hydrogen bond O4-H···O1 2.03 Å; hydrogen bond O6-H···O4 2.14 Å | 0.95
- 4: O1-C2-C3-O4 -3°; C2-C3-O4-H16 -2°; C2-C3-C5-O6 -71°; C3-C5-O6-H18 177°; C3-C5-O7-C8 170°; hydrogen bond O4-H···O1 2.04 Å | 1.53
- 5: O1-C2-C3-O4 -3°; C2-C3-O4-H16 0°; C2-C3-C5-O6 -69°; C3-C5-O6-H18 176°; C3-C5-O7-C8 117°; hydrogen bond O4-H···O1 2.02 Å | 1.89

CN(/C=C/OC(F)(F)F)C[N+](=O)[O-]:

- 1: C1-N2-C3-C4 -152°; C3-C4-O5-C6 -131°; C4-O5-C6-F7 -178°; C1-N2-C10-N11 79°; N2-C10-N11-O12 -19° | 0.00
- 2: C1-N2-C3-C4 150°; C3-C4-O5-C6 -120°; C4-O5-C6-F7 -58°; C1-N2-C10-N11 -79°; N2-C10-N11-O12 17° | 0.03
- 3: C1-N2-C3-C4 -3°; C3-C4-O5-C6 127°; C4-O5-C6-F7 178°; C1-N2-C10-N11 -72°; N2-C10-N11-O12 -93° | 0.24
- 4: C1-N2-C3-C4 -6°; C3-C4-O5-C6 -132°; C4-O5-C6-F7 61°; C1-N2-C10-N11 -73°; N2-C10-N11-O12 -105° | 0.28
- 5: C1-N2-C3-C4 -3°; C3-C4-O5-C6 -9°; C4-O5-C6-F7 -57°; C1-N2-C10-N11 -73°; N2-C10-N11-O12 -99° | 2.35

CN(/C=C\OC(F)(F)F)C[N+](=O)[O-]:

- 1: C1-N2-C3-C4 -152°; C3-C4-O5-C6 145°; C4-O5-C6-F7 180°; C1-N2-C10-N11 77°; N2-C10-N11-O12 -4° | 0.00
- 2: C1-N2-C3-C4 14°; C3-C4-O5-C6 -130°; C4-O5-C6-F7 -58°; C1-N2-C10-N11 73°; N2-C10-N11-O12 -174° | 0.83
- 3: C1-N2-C3-C4 13°; C3-C4-O5-C6 -128°; C4-O5-C6-F7 -57°; C1-N2-C10-N11 73°; N2-C10-N11-O12 -173° | 0.83
- 4: C1-N2-C3-C4 15°; C3-C4-O5-C6 -135°; C4-O5-C6-F7 -178°; C1-N2-C10-N11 73°; N2-C10-N11-O12 6° | 0.83

COC(=O)c1ncc(S(N)(=O)=O)s1:

- 1: C1-O2-C3-O4 0°; O2-C3-C5-N6 -1°; C7-C8-S9-N10 -108°; C8-S9-N10-H18 106° | 0.00
- 2: C1-O2-C3-O4 0°; O2-C3-C5-N6 -1°; C7-C8-S9-N10 -102°; C8-S9-N10-H18 -70° | 0.11
- 3: C1-O2-C3-O4 -1°; O2-C3-C5-N6 179°; C7-C8-S9-N10 -107°; C8-S9-N10-H18 -124° | 0.83
- 4: C1-O2-C3-O4 -1°; O2-C3-C5-N6 -179°; C7-C8-S9-N10 -98°; C8-S9-N10-H18 -70° | 0.96
- 5: C1-O2-C3-O4 0°; O2-C3-C5-N6 0°; C7-C8-S9-N10 -1°; C8-S9-N10-H18 115° | 1.17